**Bond lengths and angles, computed (isolated molecules, atoms numbered as in the SMILES, hydrogens last)**

**O=C(O)CCc1c[nH]nn1**

bond	length (Å)
O1=C2	1.205
C2-O3	1.347
C2-C4	1.503
C4-C5	1.524
C5-C6	1.491
C6:C7	1.372
C7:N8	1.350
N8:N9	1.339
N9:N10	1.302
N10:C6	1.365

angle	value (degrees)
O1-C2-O3	122.4
O1-C2-C4	125.8
O3-C2-C4	111.7
C2-C4-C5	112.4
C4-C5-C6	112.4
C5-C6-C7	130.6
C5-C6-N10	121.3
C7-C6-N10	108.1
C6-C7-N8	103.9
C7-N8-N9	111.7
N8-N9-N10	106.8
N9-N10-C6	109.5

**O=C(O)CN(C#Cc1nc[nH]n1)c1ccn[nH]1**

bond	length (Å)
O1=C2	1.197
C2-O3	1.347
C2-C4	1.517
C4-N5	1.440
N5-C6	1.341
C6#C7	1.207
C7-C8	1.420
C8:N9	1.368
N9:C10	1.315
C10:N11	1.342
N11:N12	1.351
N5-C13	1.394
C13:C14	1.378
C14:C15	1.412
C15:N16	1.324
N16:N17	1.354
N12:C8	1.327
N17:C13	1.347

angle	value (degrees)
O1-C2-O3	124.3
O1-C2-C4	125.6
O3-C2-C4	110.1
C2-C4-N5	112.7
C4-N5-C6	119.3
C4-N5-C13	118.4
C6-N5-C13	118.9
N5-C6-C7	177.3
C6-C7-C8	178.3
C7-C8-N9	122.3
C7-C8-N12	122.7
N9-C8-N12	115.0
C8-N9-C10	102.5
N9-C10-N11	110.2

**O=C(O)CN(CCl)c1nc(CC2([N+](=O)[O-])CCCC2)co1**

bond	length (Å)
O1=C2	1.200
C2-O3	1.344
C2-C4	1.511
C4-N5	1.444
N5-C6	1.418
C6-Cl7	1.820
N5-C8	1.373
C8:N9	1.293
N9:C10	1.400
C10-C11	1.489
C11-C12	1.527
C12-N13	1.525
N13=O14	1.219
N13-O15	1.223
C12-C16	1.552
C16-C17	1.531
C17-C18	1.526
C18-C19	1.526
C10:C20	1.347
C20:O21	1.384
O21:C8	1.344
C19-C12	1.536

angle	value (degrees)
O1-C2-O3	123.7
O1-C2-C4	126.4
O3-C2-C4	109.8
C2-C4-N5	111.9
C4-N5-C6	117.4
C4-N5-C8	119.0
C6-N5-C8	115.9
N5-C6-Cl7	112.4
N5-C8-N9	126.9
N5-C8-O21	117.5
N9-C8-O21	115.6
C8-N9-C10	103.7
N9-C10-C11	121.5
N9-C10-C20	109.1

**O=C(O)CN(c1cnn(B(O)O)c1)c1ncsn1**

bond	length (Å)
O1=C2	1.198
C2-O3	1.348
C2-C4	1.515
C4-N5	1.439
N5-C6	1.400
C6:C7	1.420
C7:N8	1.320
N8:N9	1.356
N9-B10	1.459
B10-O11	1.350
B10-O12	1.354
N9:C13	1.364
N5-C14	1.370
C14:N15	1.375
N15:C16	1.305
C16:S17	1.699
S17:N18	1.646
C13:C6	1.376
N18:C14	1.319

angle	value (degrees)
O1-C2-O3	123.9
O1-C2-C4	125.7
O3-C2-C4	110.4
C2-C4-N5	112.7
C4-N5-C6	117.8
C4-N5-C14	118.3
C6-N5-C14	122.2
N5-C6-C7	125.2
N5-C6-C13	130.1
C7-C6-C13	104.7
C6-C7-N8	111.4
C7-N8-N9	105.4
N8-N9-B10	118.2
N8-N9-C13	111.9

**O=C(O)CNc1cc(C(=O)Nc2cccc(F)c2)ccn1**

bond	length (Å)
O1=C2	1.203
C2-O3	1.341
C2-C4	1.503
C4-N5	1.434
N5-C6	1.363
C6:C7	1.408
C7:C8	1.377
C8-C9	1.501
C9=O10	1.216
C9-N11	1.367
N11-C12	1.404
C12:C13	1.395
C13:C14	1.391
C14:C15	1.389
C15:C16	1.383
C16-F17	1.343
C16:C18	1.379
C8:C19	1.403
C19:C20	1.381
C20:N21	1.339
N21:C6	1.335
C18:C12	1.398

angle	value (degrees)
O1-C2-O3	123.5
O1-C2-C4	125.1
O3-C2-C4	111.4
C2-C4-N5	108.8
C4-N5-C6	121.1
N5-C6-C7	120.2
N5-C6-N21	116.9
C7-C6-N21	122.9
C6-C7-C8	118.6
C7-C8-C9	117.2
C7-C8-C19	119.0
C9-C8-C19	123.8
C8-C9-O10	121.5
C8-C9-N11	114.1

**O=C(O)CNc1nnon1**

bond	length (Å)
O1=C2	1.202
C2-O3	1.338
C2-C4	1.504
C4-N5	1.439
N5-C6	1.351
C6:N7	1.384
N7:N8	1.256
N8:O9	1.372
O9:N10	1.377
N10:C6	1.304

angle	value (degrees)
O1-C2-O3	124.1
O1-C2-C4	124.5
O3-C2-C4	111.3
C2-C4-N5	108.6
C4-N5-C6	119.0
N5-C6-N7	122.1
N5-C6-N10	125.7
N7-C6-N10	112.2
C6-N7-N8	106.7
N7-N8-O9	109.0
N8-O9-N10	109.0
O9-N10-C6	103.1